Distorted molecules, calculated forces (eV/Å, ±0.009) and positions (Å). Atoms in the order of the SMILES, hydrogens last

## CC(=O)N1C=CCC1

Energy above the relaxed shape: 2.431 eV

| atom | Fx (eV/Å) | Fy (eV/Å) | Fz (eV/Å) | x (Å) | y (Å) | z (Å) |
| --- | --- | --- | --- | --- | --- | --- |
| C1 | 2.895 | 2.903 | -1.022 | -0.667 | -1.996 | 1.478 |
| C2 | 1.069 | -0.263 | 4.000 | -0.507 | -1.516 | -0.035 |
| O3 | 0.041 | 1.366 | 0.021 | -0.635 | -2.298 | -0.959 |
| N4 | -1.267 | -3.142 | -6.823 | -0.064 | -0.207 | -0.057 |
| C5 | -1.319 | -3.195 | 10.883 | 0.100 | 0.788 | 0.745 |
| C6 | 2.764 | 4.830 | -4.244 | 0.428 | 1.928 | 0.340 |
| C7 | 0.311 | -3.436 | 3.478 | 0.563 | 1.839 | -1.253 |
| C8 | 2.457 | 0.218 | 0.542 | 0.138 | 0.348 | -1.440 |
| H9 | -0.986 | 0.745 | -1.136 | 0.271 | -2.074 | 2.122 |
| H10 | -1.785 | -4.639 | -0.293 | -0.945 | -2.928 | 1.351 |
| H11 | -0.871 | 0.703 | 0.817 | -1.414 | -1.427 | 1.946 |
| H12 | 0.323 | 1.225 | -3.854 | -0.012 | 0.464 | 2.007 |
| H13 | -0.459 | -0.111 | 0.368 | 0.824 | 2.784 | 0.859 |
| H14 | -2.617 | 2.394 | -1.844 | -0.058 | 2.517 | -1.636 |
| H15 | 1.452 | 0.490 | 0.063 | 1.507 | 1.946 | -1.702 |
| H16 | -0.292 | 0.194 | -0.092 | 0.976 | -0.228 | -1.857 |
| H17 | -1.719 | -0.283 | -0.864 | -0.680 | 0.192 | -2.057 |

## C[C@@H](O)[C@H](O)c1ccc(C#N)cc1

Energy above the relaxed shape: 1.439 eV

| atom | Fx (eV/Å) | Fy (eV/Å) | Fz (eV/Å) | x (Å) | y (Å) | z (Å) |
| --- | --- | --- | --- | --- | --- | --- |
| C1 | 1.318 | -3.590 | 1.647 | 1.090 | 2.222 | -0.999 |
| C2 | -2.153 | -0.840 | -3.198 | 1.550 | 1.603 | 0.424 |
| O3 | 0.849 | 0.991 | 2.353 | 2.066 | 2.617 | 1.134 |
| C4 | 0.372 | 4.552 | 2.750 | 0.329 | 0.934 | 1.097 |
| O5 | -0.459 | -0.276 | -0.850 | 0.867 | 0.650 | 2.443 |
| C6 | -4.294 | -2.241 | -2.609 | -0.222 | -0.180 | 0.422 |
| C7 | 1.996 | 2.412 | 1.572 | 0.343 | -1.445 | 0.438 |
| C8 | -3.204 | -2.805 | -2.840 | -0.139 | -2.466 | -0.234 |
| C9 | 1.747 | -2.799 | 0.423 | -1.391 | -2.320 | -0.973 |
| C10 | 2.550 | 3.625 | 2.638 | -1.999 | -3.421 | -1.683 |
| N11 | -1.865 | -3.851 | -2.470 | -2.373 | -4.313 | -2.247 |
| C12 | -0.599 | 2.583 | 0.186 | -2.055 | -1.162 | -0.979 |
| C13 | 2.356 | 3.922 | 2.539 | -1.497 | -0.108 | -0.314 |
| H14 | 0.683 | 0.551 | -0.448 | 1.967 | 2.624 | -1.439 |
| H15 | -0.277 | 1.268 | 0.221 | 0.799 | 1.314 | -1.592 |
| H16 | -0.979 | 0.571 | -0.047 | 0.362 | 2.966 | -0.830 |
| H17 | 0.611 | -0.072 | -0.345 | 2.231 | 0.768 | 0.287 |
| H18 | -0.064 | 0.466 | -0.685 | 2.187 | 2.279 | 2.047 |
| H19 | 0.936 | -1.638 | -0.223 | -0.430 | 1.817 | 1.218 |
| H20 | 0.030 | 0.062 | -0.258 | 0.157 | 0.376 | 3.033 |
| H21 | 0.556 | -0.303 | 0.341 | 1.249 | -1.537 | 0.991 |
| H22 | -0.023 | 0.114 | 0.070 | 0.340 | -3.436 | -0.257 |
| H23 | -0.498 | -0.646 | -0.397 | -2.963 | -0.920 | -1.483 |
| H24 | 0.412 | -2.058 | -0.369 | -1.955 | 0.954 | -0.265 |

## COC(=O)COCOCCCO

Energy above the relaxed shape: 0.366 eV

| atom | Fx (eV/Å) | Fy (eV/Å) | Fz (eV/Å) | x (Å) | y (Å) | z (Å) |
| --- | --- | --- | --- | --- | --- | --- |
| C1 | -0.008 | 0.028 | -0.040 | 2.986 | -0.360 | -1.183 |
| O2 | -0.020 | -0.002 | -0.009 | 1.732 | -0.825 | -1.714 |
| C3 | 0.011 | 0.067 | 0.141 | 0.713 | 0.026 | -1.590 |
| O4 | 0.009 | -0.033 | -0.018 | 0.804 | 1.119 | -1.082 |
| C5 | -1.001 | 1.517 | 5.818 | -0.545 | -0.600 | -2.145 |
| O6 | -0.081 | 0.077 | 0.079 | -1.677 | 0.225 | -2.165 |
| C7 | 0.010 | -0.016 | -0.022 | -2.046 | 0.823 | -0.950 |
| O8 | -0.003 | 0.007 | 0.023 | -1.772 | -0.052 | 0.108 |
| C9 | 0.006 | -0.018 | -0.019 | -1.650 | 0.614 | 1.357 |
| C10 | -0.011 | -0.020 | -0.013 | -0.932 | -0.300 | 2.324 |
| C11 | -0.006 | -0.016 | 0.026 | 0.483 | -0.635 | 1.879 |
| O12 | 0.001 | -0.004 | 0.003 | 1.309 | 0.511 | 1.765 |
| H13 | 0.004 | -0.018 | 0.012 | 3.260 | 0.581 | -1.652 |
| H14 | 0.008 | -0.007 | 0.000 | 3.703 | -1.135 | -1.426 |
| H15 | -0.002 | 0.000 | 0.016 | 2.910 | -0.226 | -0.108 |
| H16 | 1.085 | -1.651 | -6.090 | -0.380 | -0.848 | -3.056 |
| H17 | 0.002 | 0.030 | 0.104 | -0.721 | -1.514 | -1.574 |
| H18 | -0.008 | 0.001 | -0.003 | -1.496 | 1.755 | -0.800 |
| H19 | -0.006 | 0.007 | 0.000 | -3.117 | 1.020 | -1.038 |
| H20 | -0.007 | 0.002 | 0.004 | -2.640 | 0.879 | 1.738 |
| H21 | 0.002 | 0.005 | 0.003 | -1.082 | 1.540 | 1.222 |
| H22 | 0.011 | 0.016 | -0.005 | -1.500 | -1.226 | 2.439 |
| H23 | 0.002 | 0.011 | 0.017 | -0.894 | 0.192 | 3.296 |
| H24 | -0.005 | 0.012 | -0.011 | 0.953 | -1.278 | 2.622 |
| H25 | 0.001 | -0.008 | -0.014 | 0.454 | -1.188 | 0.936 |
| H26 | 0.006 | 0.012 | -0.004 | 1.122 | 0.936 | 0.921 |

## CN(C)[C@@H](CO)Cc1ccc(C#N)cc1

Energy above the relaxed shape: 1.768 eV

| atom | Fx (eV/Å) | Fy (eV/Å) | Fz (eV/Å) | x (Å) | y (Å) | z (Å) |
| --- | --- | --- | --- | --- | --- | --- |
| C1 | -0.006 | 0.005 | -0.003 | -0.587 | -1.690 | 1.075 |
| N2 | 0.001 | -0.001 | -0.006 | 0.420 | -0.862 | 1.720 |
| C3 | -0.018 | -0.012 | 0.007 | 1.759 | -1.321 | 1.390 |
| C4 | -0.003 | 0.001 | -0.018 | 0.214 | 0.580 | 1.574 |
| C5 | 0.002 | -0.010 | 0.010 | 0.840 | 1.277 | 2.780 |
| O6 | 0.001 | -0.005 | 0.002 | 0.437 | 0.661 | 3.979 |
| C7 | -0.020 | 0.018 | 0.019 | 0.720 | 1.233 | 0.279 |
| C8 | -0.012 | 0.003 | -0.024 | -0.012 | 0.806 | -0.963 |
| C9 | -0.019 | 0.039 | 0.088 | 0.640 | 0.119 | -1.986 |
| C10 | -0.260 | -0.102 | -0.347 | -0.043 | -0.292 | -3.123 |
| C11 | -1.344 | -0.781 | -2.205 | -1.403 | -0.012 | -3.250 |
| C12 | 14.257 | 8.378 | 23.340 | -2.186 | -0.472 | -4.534 |
| N13 | -12.555 | -7.382 | -20.544 | -2.694 | -0.771 | -5.365 |
| C14 | -0.164 | -0.152 | -0.355 | -2.067 | 0.688 | -2.240 |
| C15 | 0.095 | -0.015 | 0.017 | -1.372 | 1.091 | -1.112 |
| H16 | -0.004 | -0.002 | 0.003 | -0.482 | -2.714 | 1.433 |
| H17 | 0.003 | -0.006 | 0.004 | -1.579 | -1.333 | 1.343 |
| H18 | -0.001 | -0.001 | 0.004 | -0.505 | -1.703 | -0.019 |
| H19 | 0.015 | 0.008 | 0.008 | 2.504 | -0.699 | 1.881 |
| H20 | -0.001 | 0.003 | -0.003 | 1.881 | -2.341 | 1.752 |
| H21 | 0.006 | 0.005 | -0.010 | 1.958 | -1.322 | 0.311 |
| H22 | 0.005 | 0.001 | 0.002 | -0.867 | 0.731 | 1.643 |
| H23 | 0.006 | -0.003 | -0.002 | 1.934 | 1.277 | 2.687 |
| H24 | -0.002 | 0.011 | 0.002 | 0.515 | 2.316 | 2.807 |
| H25 | 0.000 | 0.002 | -0.001 | 0.356 | -0.274 | 3.747 |
| H26 | 0.008 | -0.008 | 0.000 | 0.608 | 2.315 | 0.399 |
| H27 | 0.005 | 0.002 | -0.002 | 1.788 | 1.043 | 0.163 |
| H28 | -0.012 | -0.001 | -0.012 | 1.695 | -0.100 | -1.892 |
| H29 | 0.006 | 0.011 | 0.035 | 0.470 | -0.824 | -3.911 |
| H30 | 0.014 | 0.006 | 0.013 | -3.119 | 0.913 | -2.347 |
| H31 | -0.002 | -0.009 | -0.018 | -1.892 | 1.637 | -0.335 |

## O=C(C[N+](=O)[O-])O/N=C/C1CC1

Energy above the relaxed shape: 3.623 eV

| atom | Fx (eV/Å) | Fy (eV/Å) | Fz (eV/Å) | x (Å) | y (Å) | z (Å) |
| --- | --- | --- | --- | --- | --- | --- |
| O1 | -1.266 | -1.533 | -0.112 | 1.473 | 2.670 | 2.050 |
| C2 | 1.661 | 0.630 | -3.814 | 1.016 | 1.846 | 1.299 |
| C3 | -0.943 | -1.258 | 3.095 | 1.620 | 1.687 | -0.257 |
| N4 | -12.545 | 2.832 | -5.327 | 2.776 | 2.691 | -0.248 |
| O5 | 9.729 | -1.951 | 2.461 | 3.790 | 2.320 | -0.030 |
| O6 | 2.284 | -1.199 | 1.616 | 2.306 | 3.778 | -0.778 |
| O7 | 0.534 | 1.641 | 2.566 | 0.013 | 0.985 | 1.487 |
| N8 | 9.441 | 5.833 | -3.548 | -0.383 | 0.065 | 0.476 |
| C9 | -8.460 | -8.891 | -4.007 | -1.281 | -0.479 | 0.943 |
| C10 | -1.621 | 0.957 | 1.984 | -1.939 | -1.508 | -0.084 |
| C11 | 2.019 | -4.636 | 6.061 | -1.263 | -2.800 | -0.399 |
| C12 | -0.276 | 2.793 | -3.414 | -1.299 | -1.841 | -1.374 |
| H13 | -0.267 | 1.920 | -0.688 | 1.990 | 0.593 | -0.218 |
| H14 | 1.468 | -0.183 | 0.912 | 0.803 | 1.903 | -1.012 |
| H15 | -2.421 | 1.113 | 4.887 | -1.804 | -0.267 | 1.730 |
| H16 | 1.198 | 0.645 | 0.064 | -3.051 | -1.637 | -0.030 |
| H17 | -1.173 | -0.310 | -1.120 | -0.302 | -2.847 | 0.216 |
| H18 | 0.836 | 1.546 | -1.060 | -1.859 | -3.760 | -0.230 |
| H19 | -0.961 | -0.003 | -0.707 | -1.900 | -2.003 | -2.223 |
| H20 | 0.765 | 0.053 | 0.149 | -0.447 | -1.267 | -1.656 |

## FC(F)(F)[C@@H]1C[C@@H]1/C=C/Br

Energy above the relaxed shape: 3.709 eV

| atom | Fx (eV/Å) | Fy (eV/Å) | Fz (eV/Å) | x (Å) | y (Å) | z (Å) |
| --- | --- | --- | --- | --- | --- | --- |
| F1 | 0.807 | 0.378 | 1.172 | -0.567 | 3.004 | 0.627 |
| C2 | 2.569 | 1.175 | -0.729 | -0.616 | 1.652 | 0.700 |
| F3 | 0.312 | 0.285 | -0.848 | -0.833 | 1.259 | 1.968 |
| F4 | -1.141 | -1.796 | -0.664 | -1.683 | 1.439 | -0.014 |
| C5 | -5.542 | 2.027 | 9.831 | 0.794 | 1.105 | 0.039 |
| C6 | -4.206 | -4.263 | -8.157 | 0.760 | 0.888 | -1.235 |
| C7 | 2.112 | -0.097 | 2.596 | 0.723 | -0.355 | -0.345 |
| C8 | 4.152 | -4.473 | -0.222 | -0.441 | -1.168 | 0.049 |
| C9 | 8.209 | 4.510 | 1.069 | -0.359 | -2.543 | 0.259 |
| Br10 | -4.495 | -3.651 | 0.386 | -1.517 | -3.760 | 0.407 |
| H11 | 0.977 | 0.415 | 0.154 | 1.583 | 1.466 | 0.635 |
| H12 | 0.906 | 1.783 | 1.157 | -0.143 | 0.656 | -1.898 |
| H13 | 3.492 | 0.472 | -2.485 | 1.582 | 0.980 | -1.774 |
| H14 | -0.319 | -0.493 | -0.735 | 1.686 | -0.733 | 0.011 |
| H15 | -5.087 | 2.122 | -1.391 | -1.331 | -0.940 | -0.261 |
| H16 | -2.747 | 1.604 | -1.133 | 0.751 | -3.014 | 0.575 |

## C[S@@](=O)/N=C/C=C/c1ccncc1

Energy above the relaxed shape: 2.509 eV

| atom | Fx (eV/Å) | Fy (eV/Å) | Fz (eV/Å) | x (Å) | y (Å) | z (Å) |
| --- | --- | --- | --- | --- | --- | --- |
| C1 | 0.010 | 0.007 | 0.026 | -2.024 | -2.869 | -3.569 |
| S2 | -0.050 | 0.072 | -0.009 | -1.085 | -1.389 | -3.948 |
| O3 | 0.035 | -0.052 | -0.013 | -2.054 | -0.280 | -3.987 |
| N4 | 0.039 | 0.140 | 0.231 | -0.246 | -1.416 | -2.465 |
| C5 | -0.223 | 0.249 | -0.087 | -0.405 | -0.363 | -1.749 |
| C6 | 2.043 | -7.167 | -3.717 | 0.275 | -0.226 | -0.476 |
| C7 | -7.182 | 10.985 | -1.169 | 0.287 | 0.629 | 0.400 |
| C8 | 2.754 | -1.001 | 3.649 | 0.700 | 1.114 | 1.594 |
| C9 | -0.325 | 0.043 | -0.498 | 0.394 | 2.288 | 2.281 |
| C10 | -0.005 | -0.078 | -0.102 | 0.979 | 2.526 | 3.519 |
| N11 | 0.045 | -0.099 | -0.027 | 1.834 | 1.691 | 4.108 |
| C12 | 0.152 | -0.123 | 0.131 | 2.127 | 0.566 | 3.444 |
| C13 | 0.555 | 0.273 | 1.214 | 1.597 | 0.235 | 2.207 |
| H14 | 0.006 | -0.009 | -0.011 | -2.635 | -2.657 | -2.694 |
| H15 | -0.001 | -0.001 | 0.005 | -1.334 | -3.688 | -3.382 |
| H16 | 0.002 | 0.011 | -0.005 | -2.647 | -3.075 | -4.434 |
| H17 | 0.001 | 0.085 | 0.069 | -1.065 | 0.442 | -2.078 |
| H18 | 0.159 | -1.019 | -0.747 | 0.926 | -1.038 | -0.181 |
| H19 | 2.047 | -2.323 | 1.145 | -0.584 | 1.633 | -0.072 |
| H20 | -0.036 | -0.014 | -0.074 | -0.292 | 3.008 | 1.858 |
| H21 | -0.017 | -0.015 | -0.039 | 0.749 | 3.434 | 4.063 |
| H22 | 0.019 | 0.012 | 0.044 | 2.823 | -0.104 | 3.932 |
| H23 | -0.026 | 0.022 | -0.016 | 1.887 | -0.694 | 1.737 |

## CS[C@@H](C=O)/C=C\C(N)=O

Energy above the relaxed shape: 5.854 eV

| atom | Fx (eV/Å) | Fy (eV/Å) | Fz (eV/Å) | x (Å) | y (Å) | z (Å) |
| --- | --- | --- | --- | --- | --- | --- |
| C1 | -0.846 | 12.425 | 6.423 | -0.643 | -2.667 | -0.513 |
| S2 | -0.126 | 0.264 | 0.882 | -0.788 | -1.186 | -1.573 |
| C3 | -4.542 | -1.485 | -0.112 | -0.995 | 0.005 | -0.162 |
| C4 | 6.066 | -2.865 | 9.973 | -2.478 | -0.395 | 0.297 |
| O5 | -0.043 | 2.223 | -6.511 | -2.584 | -0.883 | 1.565 |
| C6 | -3.093 | 6.316 | -11.727 | 0.054 | 0.066 | 0.937 |
| C7 | 5.543 | 0.020 | 4.409 | 0.982 | 0.917 | 0.659 |
| C8 | 1.710 | 5.104 | -6.773 | 1.275 | 1.861 | -0.341 |
| N9 | -5.688 | -2.943 | -0.038 | 2.673 | 2.526 | -0.273 |
| O10 | 2.089 | -1.686 | 4.381 | 0.577 | 2.214 | -1.379 |
| H11 | 1.814 | -0.133 | 2.023 | 0.299 | -2.514 | -0.141 |
| H12 | -1.176 | 0.462 | 1.916 | -1.478 | -2.858 | 0.070 |
| H13 | 0.784 | -12.963 | -10.532 | -0.625 | -3.340 | -1.032 |
| H14 | 1.402 | 0.856 | -0.115 | -1.341 | 0.893 | -0.675 |
| H15 | -3.456 | 0.631 | -2.682 | -3.292 | -0.232 | -0.243 |
| H16 | -0.389 | -7.265 | 9.117 | 0.013 | -0.493 | 1.631 |
| H17 | -1.569 | 0.696 | -1.472 | 1.869 | 0.807 | 1.435 |
| H18 | -0.025 | 0.736 | -0.889 | 2.944 | 3.219 | -0.908 |
| H19 | 1.544 | -0.395 | 1.723 | 3.230 | 2.258 | 0.460 |